**Calculated geometry (gas phase, Å, at the energy minimum)**

**CO[C@@H]1CC[C@H](N)[C@]1(C)Cc1ccc2ccccc2c1, C18H23NO**

43
C18H23NO
C 4.123 2.393 -0.771
O -0.777 -1.450 2.120
C 4.378 3.116 -1.908
C -2.717 -1.759 -0.046
H 3.392 0.813 1.300
H -2.955 -0.369 2.955
H -2.954 0.830 -0.537
H 4.732 2.527 0.114
C -3.662 -1.214 1.049
H -1.193 -0.820 4.063
H 0.582 0.216 -2.734
C 3.058 1.460 -0.732
H 5.191 3.828 -1.928
C 2.544 2.036 -3.049
C 2.255 1.278 -1.886
H 1.931 1.894 -3.929
H 0.042 -2.218 -0.086
C -1.405 -0.370 1.429
C 2.770 0.691 0.423
C 0.906 -0.379 -0.713
H -0.803 0.535 1.573
C -1.531 -0.751 -0.050
H 0.340 -0.245 3.377
C -0.355 -1.091 3.416
C 3.579 2.934 -3.059
C 1.187 0.347 -1.844
C 1.729 -0.200 0.430
H -4.009 -2.052 1.650
H -3.201 -1.737 -1.025
H -1.835 -3.546 -0.511
H 1.522 -0.791 1.312
H -1.846 -3.210 1.079
C -0.251 -1.340 -0.659
H 3.790 3.508 -3.951
H -1.263 1.309 -0.716
H -3.181 0.823 1.695
N -2.399 -3.156 0.232
H -2.015 0.246 -1.904
H -4.544 -0.747 0.614
C -2.855 -0.199 1.885
H 0.152 -1.953 3.840
C -1.966 0.486 -0.841
H -0.488 -1.672 -1.674

Rotational constants (GHz): 0.801, 0.183, 0.166

**C[C@@H](CO)N=[N+]=[N-], C3H7N3O**

14
C3H7N3O
N 0.954 -0.400 -0.865
H 0.411 1.734 -1.719
N 1.166 -2.628 -1.628
N 1.017 -1.572 -1.240
C -0.281 1.423 0.047
C -0.241 -0.771 1.277
H -1.142 -0.399 -0.653
H -0.195 -1.853 1.167
H -1.170 1.730 0.595
C -0.267 -0.087 -0.077
O -0.335 2.061 -1.208
H -1.143 -0.528 1.838
H 0.601 1.737 0.616
H 0.626 -0.445 1.849

Rotational constants (GHz): 4.577, 1.766, 1.345

**CC(=O)C/C=N\C(C)=O, C6H9NO2**

18
C6H9NO2
O -1.415 0.636 1.125
O 1.838 -2.564 -0.513
H 1.950 -0.118 -1.225
N -1.247 0.173 -1.112
H -0.115 -1.127 -2.157
C -0.148 -0.424 -1.328
H 1.670 -1.138 2.172
C -1.645 2.468 -0.407
H -0.822 2.829 -1.023
H 1.075 -2.794 1.906
H 1.056 0.499 0.199
H -1.745 3.079 0.484
C 1.125 -0.299 -0.537
C 1.000 -1.763 1.579
C -1.401 1.040 -0.016
H -0.008 -1.372 1.726
H -2.550 2.527 -1.008
C 1.382 -1.650 0.134

Rotational constants (GHz): 3.405, 0.948, 0.818

**CS(=O)(=O)[C@@H]1C[C@@H](Oc2nnns2)C[C@]1(C(=O)O)C(F)F, C9H11F2N3O5S2**

32
C9H11F2N3O5S2
H 2.003 -1.958 -0.379
O 1.233 2.087 0.219
C -1.163 -1.099 0.994
C 2.368 0.085 2.823
C -0.418 -0.809 -1.240
H -0.204 -1.865 -1.412
S 1.157 -1.115 2.379
N -3.596 1.359 -3.306
H 2.997 0.310 1.970
O -2.071 0.675 -0.270
S -3.078 2.846 -1.417
H -0.512 -0.328 -2.207
O 0.767 1.624 -1.919
H -2.499 -1.303 -0.747
O 1.810 -2.273 1.833
H 0.984 2.563 -1.994
C 0.171 -0.339 1.101
F 2.176 -0.894 -2.059
N -3.720 2.579 -2.963
C 2.002 -0.926 -0.715
C -1.659 -0.719 -0.381
O 0.270 -1.272 3.495
H -0.998 -2.177 1.019
H 1.858 0.972 3.186
H -1.848 -0.836 1.793
N -3.000 0.533 -2.410
H 2.944 -0.379 3.620
C -2.665 1.191 -1.332
C 0.926 1.295 -0.631
F 3.076 -0.295 -0.174
H -0.012 0.661 1.490
C 0.701 -0.195 -0.366

Rotational constants (GHz): 0.505, 0.177, 0.160